Conformers, computed (gas phase, atoms numbered as in the SMILES, hydrogens last, machine-learned potential, ±0.4 kJ/mol)

CO[C@@H](CCN)[C@@H]1CCC[C@H]1C(=O)Oc1ccsn1:

| conformer | shape | energy above the lowest (kJ/mol) |
| --- | --- | --- |
| 1 | C1-O2-C3-C4 71°; O2-C3-C4-C5 63°; C3-C4-C5-N6 -70°; C4-C5-N6-H28 -178°; O2-C3-C7-C8 178°; hydrogen bond N6-H···O2 2.25 Å | 0.00 |
| 2 | C1-O2-C3-C4 86°; O2-C3-C4-C5 -173°; C3-C4-C5-N6 58°; C4-C5-N6-H28 67°; O2-C3-C7-C8 67° | 2.93 |
| 3 | C1-O2-C3-C4 79°; O2-C3-C4-C5 61°; C3-C4-C5-N6 -173°; C4-C5-N6-H28 -65°; O2-C3-C7-C8 -179° | 3.48 |
| 4 | C1-O2-C3-C4 81°; O2-C3-C4-C5 64°; C3-C4-C5-N6 -67°; C4-C5-N6-H28 50°; O2-C3-C7-C8 180°; hydrogen bond N6-H···O2 2.30 Å | 5.49 |
| 5 | C1-O2-C3-C4 82°; O2-C3-C4-C5 -173°; C3-C4-C5-N6 -81°; C4-C5-N6-H28 -65°; O2-C3-C7-C8 63° | 6.09 |

CO[C@@H](CCN)[C@H]1CCC[C@@H]1C(=O)Oc1ccsn1:

| conformer | shape | energy above the lowest (kJ/mol) |
| --- | --- | --- |
| 1 | C1-O2-C3-C4 77°; O2-C3-C4-C5 179°; C3-C4-C5-N6 54°; C4-C5-N6-H28 -75°; O2-C3-C7-C8 -53° | 0.00 |
| 2 | C1-O2-C3-C4 68°; O2-C3-C4-C5 61°; C3-C4-C5-N6 -71°; C4-C5-N6-H28 65°; O2-C3-C7-C8 60°; hydrogen bond N6-H···O2 2.27 Å | 1.32 |
| 3 | C1-O2-C3-C4 112°; O2-C3-C4-C5 -66°; C3-C4-C5-N6 -64°; C4-C5-N6-H28 60°; O2-C3-C7-C8 -60° | 1.69 |
| 4 | C1-O2-C3-C4 118°; O2-C3-C4-C5 -61°; C3-C4-C5-N6 -61°; C4-C5-N6-H28 -65°; O2-C3-C7-C8 -59° | 2.40 |
| 5 | C1-O2-C3-C4 120°; O2-C3-C4-C5 -59°; C3-C4-C5-N6 -63°; C4-C5-N6-H28 177°; O2-C3-C7-C8 58° | 5.29 |

CC#CCC(=O)/C=C(\O)SC:

| conformer | shape | energy above the lowest (kJ/mol) |
| --- | --- | --- |
| 1 | C3-C4-C5-O6 -179°; C4-C5-C7-C8 180°; C7-C8-O9-H18 0°; C7-C8-S10-C11 180°; hydrogen bond O9-H···O6 1.52 Å | 0.00 |
| 2 | C3-C4-C5-O6 -179°; C4-C5-C7-C8 180°; C7-C8-O9-H18 0°; C7-C8-S10-C11 179°; hydrogen bond O9-H···O6 1.52 Å | 0.05 |
| 3 | C3-C4-C5-O6 0°; C4-C5-C7-C8 180°; C7-C8-O9-H18 0°; C7-C8-S10-C11 180°; hydrogen bond O9-H···O6 1.57 Å | 7.32 |
| 4 | C3-C4-C5-O6 -43°; C4-C5-C7-C8 177°; C7-C8-O9-H18 0°; C7-C8-S10-C11 -179°; hydrogen bond O9-H···O6 1.53 Å | 8.47 |

C[C@@H](c1nnco1)c1ncns1:

| conformer | shape | energy above the lowest (kJ/mol) |
| --- | --- | --- |
| 1 | C1-C2-C3-N4 20°; C1-C2-C8-N9 92° | 0.00 |
| 2 | C1-C2-C3-N4 -118°; C1-C2-C8-N9 76° | 1.91 |
| 3 | C1-C2-C3-N4 -124°; C1-C2-C8-N9 -22° | 2.48 |
| 4 | C1-C2-C3-N4 11°; C1-C2-C8-N9 -14° | 5.21 |

CS/N=C/C=C/C#N:

| conformer | shape | energy above the lowest (kJ/mol) |
| --- | --- | --- |
| 1 | C1-S2-N3-C4 180°; N3-C4-C5-C6 -180° | 0.00 |
| 2 | C1-S2-N3-C4 180°; N3-C4-C5-C6 0° | 8.77 |

CS/N=C/C=C\C#N:

| conformer | shape | energy above the lowest (kJ/mol) |
| --- | --- | --- |
| 1 | C1-S2-N3-C4 180°; N3-C4-C5-C6 -180° | 0.00 |
| 2 | C1-S2-N3-C4 -179°; N3-C4-C5-C6 5° | 15.00 |